Computed enthalpies of isomers of C11H14N4O (isolated molecules, 298.15 K, from a machine-learned potential, ±3 kJ/mol)

| isomer | enthalpy above the lowest of these (kJ/mol) |
| --- | --- |
| CNc1cnc(C#N)c(N(C)CC(C)=O)c1 | 0.0 |
| CN(C)c1ccc(CNc2cnno2)cc1 | 129.0 |